## Tautomers, computed (gas phase, 298.15 K, ±0.018 eV)

{"tautomer_a": "CC(=O)NCC(C)(C)F", "tautomer_b": "CC(O)=NCC(C)(C)F", "delta_h_a_to_b_ev": 0.602, "delta_g_a_to_b_ev": 0.628}
{"tautomer_a": "CC(=O)NCC(C)(C)F", "tautomer_b": "C=C(O)NCC(C)(C)F", "delta_h_a_to_b_ev": 1.105, "delta_g_a_to_b_ev": 1.144}